Reaction enthalpies from bond strengths, computed (isolated molecules, 298.15 K, bond dissociation enthalpies in kJ/mol, ±1.9 kJ/mol):

NCC#CC[N+](=O)[O-] + [H][H] → O=[NH+][O-] + CC#CCN
Broken: N-C in NCC#CC[N+](=O)[O-] 190, H-H in [H][H] 435
Formed: N-H in O=[NH+][O-] 294, C-H in CC#CCN 380
ΔH = 625 - 674 = -49 kJ/mol